## Geometry (computed, isolated molecules, Å, at the energy minimum)

### C=Cc1ccccc1[C@H](CNC(C)=O)N[C@H]1CC[C@H]2CNC[C@H]2C1, C20H29N3O

Rotational constants (GHz): 0.352, 0.141, 0.136

53
C=Cc1ccccc1[C@H](CNC(C)=O)N[C@H]1CC[C@H]2CNC[C@H]2C1
H -2.2180 -0.1556 2.9423
H 3.3072 5.1992 -1.4176
H 1.3894 1.7390 -1.7846
C -1.7767 -0.1629 -0.1105
C -2.3254 -1.4706 -0.6693
H -2.5851 0.5478 0.0917
C 1.8152 0.1637 0.5011
C 3.7861 -1.7542 -0.0200
H -3.7876 -2.1591 2.4256
C -3.2751 -1.5464 1.6813
H -3.9573 -0.7271 1.4390
H -2.9731 -1.1458 -2.7410
H 3.4254 2.6197 0.9340
H -1.4686 -1.7323 2.8661
H 1.9830 -0.4570 2.5364
H -4.0627 -0.4950 -1.4983
H -4.5339 -3.8782 -0.0605
C 1.5343 0.2042 -3.1807
H 3.7417 -2.1448 2.0949
C -4.3113 -2.8324 -0.2665
C 3.4541 4.1858 -1.0567
H 4.3779 4.1267 -0.4850
H -0.2972 -1.2536 0.9475
O 1.1119 4.1080 -0.5621
H -1.4921 -2.0372 -1.0894
H 3.6174 -1.1349 -2.0606
C -1.0160 -0.4630 1.1824
C 1.6958 0.7142 -1.9555
H 1.1303 0.8073 -3.9805
N -0.2372 0.6416 1.7436
H -2.3840 -3.2006 0.6520
H -1.1208 0.2998 -0.8494
C -1.9792 -0.9789 2.2646
C 3.2509 -1.0003 -1.0520
H -5.1542 -2.2258 0.0965
H 4.5556 -2.4845 -0.2278
N -4.0592 -2.6255 -1.6925
C -3.3900 -1.3296 -1.7518
H 1.8215 2.0408 2.5357
C 2.2556 -0.0408 -0.8163
H 1.7837 -0.8238 -3.4083
H -0.8754 1.3821 2.0165
C 2.3599 -0.6043 1.5328
H -4.9155 -2.6364 -2.2296
H 3.5338 3.5250 -1.9199
C 3.3349 -1.5589 1.2826
C 0.7735 1.2038 0.8512
H 0.6711 3.1480 1.7695
C 2.2455 3.7755 -0.2535
C 1.4247 2.3833 1.5814
N 2.4986 2.9899 0.8253
H 0.3367 1.6008 -0.0665
C -3.0203 -2.3469 0.4123

### C=Cc1ccccc1[C@H](CNC(C)=O)N[C@H]1CC[C@H]2CNC[C@@H]2C1, C20H29N3O

Rotational constants (GHz): 0.321, 0.167, 0.144

53
C=Cc1ccccc1[C@H](CNC(C)=O)N[C@H]1CC[C@H]2CNC[C@@H]2C1
H 3.8705 -1.5976 3.7639
H 2.5628 -2.9423 0.7893
C 2.3873 -0.2665 -1.2690
C -1.5394 0.0430 -1.2554
H 0.0807 -2.5441 -2.2575
N -2.9856 3.0763 2.1859
C 1.8257 -2.0131 -3.3934
H -4.9047 0.2009 -0.3321
N -1.0893 -1.1250 -0.4873
C -1.7489 2.9445 1.3817
C 3.3428 1.8494 -0.3776
H -1.0772 -0.0355 -2.2423
H -3.9024 1.1561 2.4831
H -0.8620 2.9917 2.0129
C 0.5254 -2.3554 0.8007
C -3.0580 -0.0560 -1.4247
H -2.7735 3.0155 3.1691
H 4.2762 -0.9810 2.1615
H -3.6496 2.3416 -0.2992
C 3.2405 -0.3591 -2.3783
H 3.6513 2.1793 -1.3605
C 0.9805 -1.9443 -2.2959
C 2.7047 0.6894 -0.1894
H 4.1782 -2.7278 2.4240
H 3.5536 2.5043 0.4550
H 1.6002 -2.6838 -4.2107
H 4.1400 0.2409 -2.3972
H 3.6444 -1.2728 -4.2719
H -1.6744 -1.2284 0.3332
C 2.9674 -1.2173 -3.4311
C 2.2802 -1.6754 2.3596
H 2.3862 0.4426 0.8154
H -3.6451 -0.5626 0.6121
C 3.7464 -1.7678 2.6992
C -1.8927 1.6175 0.6521
H -0.1649 -2.3430 1.6447
H -1.4319 2.1890 -1.3593
H 0.3217 -3.2372 0.1955
O 1.5145 -0.9317 2.9534
C -3.9233 2.0042 1.7887
N 1.8695 -2.4532 1.3253
H -3.3664 0.6771 -2.1743
H -1.6292 0.8164 1.3560
H -1.6886 3.7635 0.6589
C 0.3006 -1.0977 -0.0460
C -3.4007 1.5618 0.4325
H -4.9447 2.3825 1.7471
C -1.1497 1.4043 -0.6502
C -3.8323 0.2217 -0.1291
H -0.0677 1.4748 -0.5232
H -3.3037 -1.0443 -1.8150
H 0.5084 -0.2404 0.5978
C 1.2465 -1.0850 -1.2273